Distorted molecules, calculated positions (Å) and forces (eV/Å, ±0.009). Atoms in the order of the SMILES, hydrogens last

CC(=O)OC=C=CCCN

Energy above the relaxed shape: 1.802 eV

atom  x (Å)   y (Å)   z (Å)   Fx (eV/Å)  Fy (eV/Å)  Fz (eV/Å)
C1    -2.744  -2.363  -1.862  2.531      10.145     2.143
C2    -1.289  -2.438  -1.463  -0.774     -4.223     0.369
O3    -0.710  -3.524  -1.391  -0.484     1.522      -0.362
O4    -0.752  -1.307  -1.074  -0.468     1.021      -0.068
C5    0.523   -1.404  -0.595  1.752      1.745      0.215
C6    1.171   -0.283  -0.294  -1.851     -2.990     -0.722
C7    1.857   0.712   0.091   2.911      3.423      0.366
C8    1.869   1.323   1.510   -1.966     1.357      -3.979
C9    0.946   2.605   1.444   0.119      -1.427     2.025
N10   -0.461  2.404   1.186   0.475      1.944      6.929
H11   -2.707  -1.517  -2.707  -0.603     -1.972     1.476
H12   -3.161  -3.183  -2.131  -2.442     -5.301     -1.667
H13   -3.310  -1.774  -0.961  1.164      -1.671     -2.147
H14   1.012   -2.357  -0.626  -0.185     -0.301     0.082
H15   2.488   1.292   -0.672  -0.964     -0.922     0.990
H16   1.449   0.595   2.099   -0.798     -1.431     2.010
H17   2.815   1.653   1.793   1.706      0.150      0.540
H18   1.015   3.004   2.465   0.024      0.391      -0.399
H19   1.335   3.301   0.754   0.544      0.787      -0.738
H20   -0.827  1.748   1.914   0.315      0.987      -0.701
H21   -0.615  1.963   0.417   -1.005     -3.234     -6.363

C[Si](C)(C)CC(=O)/C=C(/O)CF

Energy above the relaxed shape: 1.412 eV

atom  x (Å)   y (Å)   z (Å)   Fx (eV/Å)  Fy (eV/Å)  Fz (eV/Å)
C1    -2.729  2.089   -1.117  3.716      -0.142     2.086
Si2   -1.485  0.697   -0.703  -1.974     -0.621     0.369
C3    -0.520  0.268   -2.183  0.831      -0.546     0.463
C4    -2.439  -0.837  -0.156  -2.430     1.568      1.357
C5    -0.421  1.219   0.743   -0.108     2.646      -0.663
C6    0.508   0.175   1.166   1.650      0.835      -1.004
O7    0.259   -0.645  2.005   -0.825     -1.374     1.487
C8    1.816   0.174   0.486   0.399      -0.474     -0.096
C9    2.756   -0.757  0.760   0.064      -0.691     0.318
O10   3.954   -0.738  0.082   0.912      -3.301     2.319
C11   2.560   -1.922  1.829   0.678      0.507      -5.462
F12   3.708   -2.637  1.819   1.573      -0.782     0.331
H13   -3.307  1.830   -1.897  -2.124     -0.819     -2.701
H14   -3.285  2.325   -0.259  -0.996     0.243      1.118
H15   -2.136  2.961   -1.350  0.066      0.418      -0.308
H16   0.089   1.087   -2.432  0.773      1.309      -0.632
H17   0.181   -0.541  -2.081  0.363      -0.520     0.640
H18   -1.059  -0.029  -3.033  -1.197     -0.017     -1.105
H19   -3.153  -1.161  -0.924  0.542      -0.277     -0.138
H20   -3.187  -0.610  0.721   1.509      -0.080     -1.319
H21   -1.824  -1.615  0.225   0.551      -0.871     -0.005
H22   0.147   2.163   0.362   -0.859     -1.491     0.834
H23   -1.134  1.515   1.540   0.523      -0.227     -0.323
H24   2.034   0.895   -0.285  0.009      0.144      -0.023
H25   4.515   -1.581  0.488   -2.077     3.099      -1.477
H26   2.361   -1.548  2.715   -0.689     1.780      4.341
H27   1.789   -2.590  1.542   -0.880     -0.321     -0.410

Cc1ccc([C@H](CO)Cc2cccs2)cc1

Energy above the relaxed shape: 1.973 eV

atom  x (Å)   y (Å)   z (Å)   Fx (eV/Å)  Fy (eV/Å)  Fz (eV/Å)
C1    -3.932  1.541   0.163   0.156      -0.884     -2.089
C2    -2.469  1.276   0.261   1.420      1.390      -3.310
C3    -1.890  0.680   1.325   4.107      0.775      -2.314
C4    -0.468  0.469   1.346   -0.635     -0.877     0.585
C5    0.349   0.753   0.233   -0.716     -1.591     3.357
C6    1.781   0.370   0.265   1.217      2.709      -0.101
C7    2.662   1.735   0.111   -1.582     -2.743     -0.788
O8    2.442   2.670   1.077   -0.824     0.736      0.787
C9    2.175   -0.697  -0.788  0.643      3.283      0.505
C10   1.499   -1.892  -0.481  -5.887     -3.877     -2.370
C11   0.165   -2.357  -1.066  5.651      -1.205     4.369
C12   -0.170  -3.635  -0.528  -2.497     0.648      -2.284
C13   0.704   -4.182  0.327   1.221      1.801      -0.019
S14   1.989   -3.083  0.549   1.625      -0.921     1.415
C15   -0.265  1.337   -0.828  1.228      0.832      -1.828
C16   -1.574  1.637   -0.880  -2.863     -0.635     2.662
H17   -4.154  2.375   -0.522  0.109      -0.281     0.368
H18   -4.334  1.730   1.111   -0.783     0.254      1.302
H19   -4.402  0.628   -0.280  0.059      0.741      0.439
H20   -2.435  0.362   2.089   -2.201     -1.170     3.276
H21   -0.089  -0.057  2.268   -0.058     0.697      -1.243
H22   2.075   0.085   1.272   -0.262     -0.582     0.088
H23   2.577   2.091   -0.889  -0.373     0.610      -0.935
H24   3.620   1.363   0.199   2.352      -0.381     0.369
H25   1.490   2.838   1.080   0.200      0.150      0.171
H26   1.887   -0.284  -1.759  0.142      -0.331     -0.040
H27   3.248   -0.778  -0.728  0.489      -0.215     -0.255
H28   -0.310  -1.734  -1.689  -2.006     1.744      -2.262
H29   -1.091  -4.150  -0.871  0.716      0.345      0.415
H30   0.727   -5.080  0.844   -0.173     -1.365     0.691
H31   0.384   1.626   -1.644  -0.124     0.019      -0.369
H32   -1.987  2.136   -1.720  -0.356     0.329      -0.591

FC(F)CO[SiH2]c1ccc(C(F)(F)F)cc1

Energy above the relaxed shape: 2.696 eV

atom  x (Å)   y (Å)   z (Å)   Fx (eV/Å)  Fy (eV/Å)  Fz (eV/Å)
F1    -3.155  -0.550  -0.106  -0.245     0.566      -3.313
C2    -3.405  -0.405  1.142   -1.653     -0.468     5.091
F3    -3.983  0.835   1.530   0.733      -1.454     -1.438
C4    -2.120  -0.585  1.886   -3.227     11.381     4.038
O5    -1.629  -1.677  1.818   6.579      -12.617    -3.572
Si6   -0.615  -2.265  0.461   -2.808     -2.182     1.535
C7    0.423   -0.989  -0.176  0.677      2.458      -0.549
C8    -0.055  -0.143  -1.228  0.542      -1.024     0.898
C9    0.723   0.888   -1.681  1.282      2.581      -1.909
C10   1.958   1.275   -1.099  -1.714     -5.294     1.485
C11   2.762   2.342   -1.607  1.026      3.666      -0.051
F12   4.077   2.252   -1.354  -0.558     -0.478     -0.330
F13   2.614   2.613   -2.934  0.030      -0.462     1.300
F14   2.373   3.493   -0.915  0.265      -0.803     -0.999
C15   2.405   0.390   -0.041  -0.358     1.978      -0.392
C16   1.648   -0.659  0.468   -1.842     1.889      -3.983
H17   -4.094  -1.229  1.525   0.309      1.160      -0.876
H18   -2.297  -0.388  3.023   -0.410     0.377      -1.612
H19   -1.415  0.231   1.606   -0.458     0.294      -0.212
H20   0.229   -3.431  0.941   -0.539     0.713      0.124
H21   -1.556  -2.818  -0.633  0.654      0.522      0.829
H22   -1.008  -0.303  -1.719  0.102      -0.274     0.157
H23   0.461   1.471   -2.614  -0.155     -0.765     1.300
H24   3.283   0.672   0.498   0.661      -0.012     0.036
H25   2.003   -1.207  1.235   1.106      -1.752     2.442